Calculated conformers (gas phase, atoms numbered as in the SMILES, hydrogens last, ±0.4 kJ/mol)

**N[C@@H]1CCCC[C@H]1/C=C/c1ccccc1**

conformer  shape                                                                                              ΔE (kJ/mol)
1          H16-N1-C2-C3 -50°; C6-C7-C8-C9 12°; C8-C9-C10-C11 -2°; N1 on C2 equatorial; C8 on C7 equatorial    0.00
2          H16-N1-C2-C3 -176°; C6-C7-C8-C9 10°; C8-C9-C10-C11 167°; N1 on C2 equatorial; C8 on C7 equatorial  2.83
3          H16-N1-C2-C3 -65°; C6-C7-C8-C9 -127°; C8-C9-C10-C11 13°                                            21.31
4          H16-N1-C2-C3 179°; C6-C7-C8-C9 -120°; C8-C9-C10-C11 169°                                           21.79
5          H16-N1-C2-C3 178°; C6-C7-C8-C9 -129°; C8-C9-C10-C11 17°                                            23.19

**N[C@@H]1CCCC[C@H]1/C=C\c1ccccc1**

conformer  shape                                                                                                ΔE (kJ/mol)
1          H16-N1-C2-C3 -177°; C6-C7-C8-C9 -122°; C8-C9-C10-C11 -41°; N1 on C2 equatorial; C8 on C7 equatorial  0.00
2          H16-N1-C2-C3 174°; C6-C7-C8-C9 -114°; C8-C9-C10-C11 -138°; N1 on C2 equatorial; C8 on C7 equatorial  4.38
3          H16-N1-C2-C3 -50°; C6-C7-C8-C9 -105°; C8-C9-C10-C11 -141°; N1 on C2 equatorial; C8 on C7 equatorial  9.45
4          H16-N1-C2-C3 -176°; C6-C7-C8-C9 -107°; C8-C9-C10-C11 40°; N1 on C2 axial; C8 on C7 axial             15.96
5          H16-N1-C2-C3 61°; C6-C7-C8-C9 86°; C8-C9-C10-C11 -74°; N1 on C2 equatorial; C8 on C7 equatorial      21.11

**CN(C)[C@@H]1CO[C@@H](C(F)(F)F)C1**

conformer  shape                                ΔE (kJ/mol)
1          C1-N2-C4-C5 177°; O6-C7-C8-F9 65°    0.00
2          C1-N2-C4-C5 -173°; O6-C7-C8-F9 61°   2.42
3          C1-N2-C4-C5 52°; O6-C7-C8-F9 -180°   3.26
4          C1-N2-C4-C5 -51°; O6-C7-C8-F9 -62°   6.00
5          C1-N2-C4-C5 -162°; O6-C7-C8-F9 -56°  8.97

**CN(C)[C@@H]1CO[C@H](C(F)(F)F)C1**

conformer  shape                              ΔE (kJ/mol)
1          C1-N2-C4-C5 -62°; O6-C7-C8-F9 61°  0.00
2          C1-N2-C4-C5 70°; O6-C7-C8-F9 60°   7.61
3          C1-N2-C4-C5 49°; O6-C7-C8-F9 -60°  9.73

**CS(=O)(=O)C1=C[C@@H](c2cccs2)C1**

conformer  shape                                 ΔE (kJ/mol)
1          C1-S2-C5-C6 -112°; C6-C7-C8-C9 -145°  0.00
2          C1-S2-C5-C6 -117°; C6-C7-C8-C9 10°    1.47
3          C1-S2-C5-C6 113°; C6-C7-C8-C9 20°     2.44
4          C1-S2-C5-C6 115°; C6-C7-C8-C9 -143°   2.70

**O=C(COc1[nH]ccc1Oc1nc[nH]n1)Nc1ccccc1**

conformer  shape                                                                                              ΔE (kJ/mol)
1          O1-C2-C3-O4 -179°; C2-C3-O4-C5 134°; C3-O4-C5-N6 79°; C8-C9-O10-C11 -129°; C9-O10-C11-N12 25°      0.00
2          O1-C2-C3-O4 -179°; C2-C3-O4-C5 93°; C3-O4-C5-N6 153°; C8-C9-O10-C11 79°; C9-O10-C11-N12 -176°      4.00
3          O1-C2-C3-O4 174°; C2-C3-O4-C5 -175°; C3-O4-C5-N6 119°; C8-C9-O10-C11 -81°; C9-O10-C11-N12 -16°     21.95
4          O1-C2-C3-O4 -173°; C2-C3-O4-C5 -178°; C3-O4-C5-N6 -117°; C8-C9-O10-C11 -55°; C9-O10-C11-N12 -178°  22.68